Conformers, calculated (gas phase, atoms numbered as in the SMILES, hydrogens last, ±0.1 kcal/mol):

**O=CCCCC1CC1**

{"conformer": "1", "shape": "O1-C2-C3-C4 6°; C2-C3-C4-C5 71°; C3-C4-C5-C6 -179°; C4-C5-C6-C7 83°", "delta_e_kcal_per_mol": 0.00}
{"conformer": "2", "shape": "O1-C2-C3-C4 6°; C2-C3-C4-C5 72°; C3-C4-C5-C6 180°; C4-C5-C6-C7 -153°", "delta_e_kcal_per_mol": 0.22}
{"conformer": "3", "shape": "O1-C2-C3-C4 0°; C2-C3-C4-C5 -177°; C3-C4-C5-C6 -64°; C4-C5-C6-C7 -147°", "delta_e_kcal_per_mol": 0.58}
{"conformer": "4", "shape": "O1-C2-C3-C4 124°; C2-C3-C4-C5 -66°; C3-C4-C5-C6 -63°; C4-C5-C6-C7 91°", "delta_e_kcal_per_mol": 0.59}
{"conformer": "5", "shape": "O1-C2-C3-C4 -6°; C2-C3-C4-C5 -71°; C3-C4-C5-C6 -65°; C4-C5-C6-C7 -78°", "delta_e_kcal_per_mol": 0.71}

**CC/C(C)=C/c1ccc(Cl)cc1**

{"conformer": "1", "shape": "C1-C2-C3-C4 -63°; C3-C5-C6-C7 42°", "delta_e_kcal_per_mol": 0.00}
{"conformer": "2", "shape": "C1-C2-C3-C4 178°; C3-C5-C6-C7 140°", "delta_e_kcal_per_mol": 0.17}
{"conformer": "3", "shape": "C1-C2-C3-C4 -73°; C3-C5-C6-C7 -41°", "delta_e_kcal_per_mol": 0.33}

**CC/C(C)=C\c1ccc(Cl)cc1**

{"conformer": "1", "shape": "C1-C2-C3-C4 -73°; C3-C5-C6-C7 -41°", "delta_e_kcal_per_mol": 0.00}
{"conformer": "2", "shape": "C1-C2-C3-C4 -50°; C3-C5-C6-C7 -138°", "delta_e_kcal_per_mol": 0.70}
{"conformer": "3", "shape": "C1-C2-C3-C4 -179°; C3-C5-C6-C7 -91°", "delta_e_kcal_per_mol": 4.22}